## Conformers of C[S@@](=O)CC[C@H](Cl)c1ccc(C#N)cc1 (computed, gas phase, atoms numbered as in the SMILES, hydrogens last, ±0.4 kJ/mol)

conformer: shape | relative energy (kJ/mol)
1: C1-S2-C4-C5 -178°; S2-C4-C5-C6 72°; C4-C5-C6-Cl7 -179°; C5-C6-C8-C9 70° | 0.0
2: C1-S2-C4-C5 -165°; S2-C4-C5-C6 -60°; C4-C5-C6-Cl7 -61°; C5-C6-C8-C9 -96° | 4.3
3: C1-S2-C4-C5 -78°; S2-C4-C5-C6 -82°; C4-C5-C6-Cl7 -69°; C5-C6-C8-C9 79° | 5.2
4: C1-S2-C4-C5 -175°; S2-C4-C5-C6 174°; C4-C5-C6-Cl7 -178°; C5-C6-C8-C9 -115° | 9.4